Conformers, computed (isolated molecules, atoms numbered as in the SMILES, hydrogens last, from a machine-learned potential, ±0.004 eV)

O=C(O)c1nncnc1CCc1nncc2c[nH]cc12:

conformer: shape, relative energy (eV)
1: O1-C2-O3-H21 -179°; O1-C2-C4-N5 179°; N8-C9-C10-C11 -96°; C9-C10-C11-C12 178°; C10-C11-C12-N13 -103°; hydrogen bond O3-H···N5 1.94 Å, 0.000
2: O1-C2-O3-H21 179°; O1-C2-C4-N5 -175°; N8-C9-C10-C11 -84°; C9-C10-C11-C12 -65°; C10-C11-C12-N13 82°; hydrogen bond O3-H···N5 1.93 Å, 0.003
3: O1-C2-O3-H21 177°; O1-C2-C4-N5 -171°; N8-C9-C10-C11 -41°; C9-C10-C11-C12 -62°; C10-C11-C12-N13 5°; hydrogen bond O3-H···N5 1.94 Å, 0.034
4: O1-C2-O3-H21 179°; O1-C2-C4-N5 -176°; N8-C9-C10-C11 99°; C9-C10-C11-C12 -55°; C10-C11-C12-N13 -81°; hydrogen bond O3-H···N5 1.94 Å, 0.067
5: O1-C2-O3-H21 179°; O1-C2-C4-N5 -175°; N8-C9-C10-C11 99°; C9-C10-C11-C12 -52°; C10-C11-C12-N13 -80°; hydrogen bond O3-H···N5 1.94 Å, 0.067

O=C(O)c1nnco1:

1: O1-C2-O3-H9 -180°; O1-C2-C4-N5 -180°; hydrogen bond O3-H···N5 2.19 Å, 0.000
2: O1-C2-O3-H9 0°; O1-C2-C4-N5 -179°, 0.030
3: O1-C2-O3-H9 0°; O1-C2-C4-N5 0°, 0.071
4: O1-C2-O3-H9 -180°; O1-C2-C4-N5 0°, 0.226

O=C(O)c1nncs1:

1: O1-C2-O3-H9 -180°; O1-C2-C4-N5 180°; hydrogen bond O3-H···N5 2.13 Å, 0.000
2: O1-C2-O3-H9 0°; O1-C2-C4-N5 180°, 0.082
3: O1-C2-O3-H9 0°; O1-C2-C4-N5 -1°, 0.137

O=C(O)c1nnn([C@H](Cl)c2nc3c(B(O)O)ccnc3[nH]2)n1:

1: O1-C2-O3-H23 0°; O1-C2-C4-N5 4°; N6-N7-C8-Cl9 -101°; N7-C8-C10-N11 -135°; C12-C13-B14-O15 0°; hydrogen bond O15-H···N11 2.06 Å, 0.000
2: O1-C2-O3-H23 180°; O1-C2-C4-N5 -179°; N6-N7-C8-Cl9 -105°; N7-C8-C10-N11 -131°; C12-C13-B14-O15 0°; hydrogen bond O3-H···N5 2.17 Å; hydrogen bond O15-H···N11 2.06 Å, 0.003
3: O1-C2-O3-H23 180°; O1-C2-C4-N5 -179°; N6-N7-C8-Cl9 -102°; N7-C8-C10-N11 -133°; C12-C13-B14-O15 180°; hydrogen bond O3-H···N5 2.17 Å; hydrogen bond O16-H···N11 2.03 Å, 0.153

O=C(O)c1nnn(Cc2nnncc2C(=O)Nc2ccon2)n1:

1: O1-C2-O3-H24 -3°; O1-C2-C4-N5 -4°; N6-N7-C8-C9 141°; N7-C8-C9-N10 142°; C13-C14-C15-O16 129°, 0.000
2: O1-C2-O3-H24 180°; O1-C2-C4-N5 -178°; N6-N7-C8-C9 126°; N7-C8-C9-N10 -82°; C13-C14-C15-O16 -45°; hydrogen bond O3-H···N5 2.18 Å; hydrogen bond N17-H···N23 2.01 Å, 0.006
3: O1-C2-O3-H24 -1°; O1-C2-C4-N5 173°; N6-N7-C8-C9 -146°; N7-C8-C9-N10 -137°; C13-C14-C15-O16 -131°, 0.020
4: O1-C2-O3-H24 0°; O1-C2-C4-N5 -179°; N6-N7-C8-C9 136°; N7-C8-C9-N10 -107°; C13-C14-C15-O16 -133°, 0.030
5: O1-C2-O3-H24 0°; O1-C2-C4-N5 -175°; N6-N7-C8-C9 -53°; N7-C8-C9-N10 -81°; C13-C14-C15-O16 -45°; hydrogen bond N17-H···N6 2.02 Å, 0.047

O=C(O)c1nnsn1:

1: O1-C2-O3-H9 180°; O1-C2-C4-N5 -180°; hydrogen bond O3-H···N5 2.10 Å, 0.000
2: O1-C2-O3-H9 0°; O1-C2-C4-N5 -179°, 0.007
3: O1-C2-O3-H9 180°; O1-C2-C4-N5 0°; hydrogen bond O3-H···N8 2.14 Å, 0.043